## Calculated conformers (gas phase, atoms numbered as in the SMILES, hydrogens last, ±0.1 kcal/mol)

### CC(=O)[C@]1(Cl)CCC[C@H]2[C@@H](N(C)C)CC[C@@]23CSCC[C@@H]31

| conformer | shape | relative energy (kcal/mol) |
| --- | --- | --- |
| 1 | C1-C2-C4-Cl5 -29°; C9-C10-N11-C12 68°; C15 on C16 axial; C9 on C16 equatorial; C4 on C21 equatorial | 0.00 |
| 2 | C1-C2-C4-Cl5 50°; C9-C10-N11-C12 152°; C15 on C16 axial; C9 on C16 equatorial; C4 on C21 equatorial | 0.71 |
| 3 | C1-C2-C4-Cl5 -59°; C9-C10-N11-C12 63°; C15 on C16 axial; C9 on C16 equatorial; C4 on C21 equatorial | 1.16 |
| 4 | C1-C2-C4-Cl5 80°; C9-C10-N11-C12 138°; C15 on C16 axial; C9 on C16 equatorial; C4 on C21 equatorial | 2.83 |

### CC(=O)[C@]1(Cl)N[C@H](F)C[C@]1(/C=N/O)C(=O)Oc1cnn[nH]1

| conformer | shape | relative energy (kcal/mol) |
| --- | --- | --- |
| 1 | C1-C2-C4-Cl5 -64°; C9-C10-C11-N12 -134°; C11-N12-O13-H30 -179°; C9-C10-C14-O15 -132°; C10-C14-O16-C17 176°; hydrogen bond N21-H···O15 2.11 Å | 0.00 |
| 2 | C1-C2-C4-Cl5 -64°; C9-C10-C11-N12 -134°; C11-N12-O13-H30 -180°; C9-C10-C14-O15 -131°; C10-C14-O16-C17 178° | 1.57 |
| 3 | C1-C2-C4-Cl5 110°; C9-C10-C11-N12 -126°; C11-N12-O13-H30 178°; C9-C10-C14-O15 -128°; C10-C14-O16-C17 176°; hydrogen bond N21-H···O15 2.11 Å | 3.47 |

### CC(=O)[C@]1(Cl)N[C@H](F)C[C@]1(/C=N\O)C(=O)Oc1cnn[nH]1

| conformer | shape | relative energy (kcal/mol) |
| --- | --- | --- |
| 1 | C1-C2-C4-Cl5 -70°; C9-C10-C11-N12 -144°; C11-N12-O13-H30 176°; C9-C10-C14-O15 -119°; C10-C14-O16-C17 174° | 0.00 |
| 2 | C1-C2-C4-Cl5 -64°; C9-C10-C11-N12 -78°; C11-N12-O13-H30 -176°; C9-C10-C14-O15 -175°; C10-C14-O16-C17 -179°; hydrogen bond N21-H···O15 2.11 Å | 1.09 |
| 3 | C1-C2-C4-Cl5 -62°; C9-C10-C11-N12 -147°; C11-N12-O13-H30 173°; C9-C10-C14-O15 55°; C10-C14-O16-C17 179° | 1.66 |
| 4 | C1-C2-C4-Cl5 72°; C9-C10-C11-N12 -74°; C11-N12-O13-H30 -176°; C9-C10-C14-O15 180°; C10-C14-O16-C17 178°; hydrogen bond N21-H···O15 2.09 Å | 3.27 |
| 5 | C1-C2-C4-Cl5 129°; C9-C10-C11-N12 -70°; C11-N12-O13-H30 -177°; C9-C10-C14-O15 -177°; C10-C14-O16-C17 -179°; hydrogen bond N21-H···O15 2.11 Å | 3.54 |

### CC(=O)[C@]1(Cl)NC[C@H]2CCCCCC[C@H]2O1

| conformer | shape | relative energy (kcal/mol) |
| --- | --- | --- |
| 1 | C1-C2-C4-Cl5 -83° | 0.00 |
| 2 | C1-C2-C4-Cl5 -84° | 0.73 |
| 3 | C1-C2-C4-Cl5 -83° | 2.94 |
| 4 | C1-C2-C4-Cl5 69° | 3.64 |
| 5 | C1-C2-C4-Cl5 -70°; C2 on C4 axial; Cl5 on C4 equatorial; C9 on C8 axial; C14 on C15 equatorial | 4.84 |

### CC(=O)[C@]1(Cl)NC[C@@H]2CCCCCC[C@@H]2O1

| conformer | shape | relative energy (kcal/mol) |
| --- | --- | --- |
| 1 | C1-C2-C4-Cl5 -84°; C2 on C4 equatorial; Cl5 on C4 axial; C9 on C8 axial; C14 on C15 equatorial | 0.00 |
| 2 | C1-C2-C4-Cl5 -78° | 4.53 |

### CC(=O)[C@]1(Cl)OCC[C@H](N)[C@@H](N)[C@]1(O)Br

| conformer | shape | relative energy (kcal/mol) |
| --- | --- | --- |
| 1 | C1-C2-C4-Cl5 101°; C8-C9-N10-H24 169°; C9-C11-N12-H27 73°; C11-C13-O14-H29 174°; hydrogen bond O14-H···O3 1.81 Å | 0.00 |
| 2 | C1-C2-C4-Cl5 3°; C8-C9-N10-H24 -56°; C9-C11-N12-H27 -168°; C11-C13-O14-H29 176° | 0.80 |
| 3 | C1-C2-C4-Cl5 -64°; C8-C9-N10-H24 -40°; C9-C11-N12-H27 -27°; C11-C13-O14-H29 -26°; hydrogen bond N12-H···N10 2.07 Å; hydrogen bond O14-H···N12 1.81 Å | 1.96 |
| 4 | C1-C2-C4-Cl5 103°; C8-C9-N10-H24 -58°; C9-C11-N12-H27 79°; C11-C13-O14-H29 173°; hydrogen bond O14-H···O3 1.79 Å | 2.32 |
| 5 | C1-C2-C4-Cl5 -68°; C8-C9-N10-H24 76°; C9-C11-N12-H27 -26°; C11-C13-O14-H29 -23°; hydrogen bond N12-H···N10 2.07 Å; hydrogen bond O14-H···N12 1.80 Å | 2.38 |